Tautomeric equilibria, calculated (isolated molecules, 298.15 K, ±0.4 kcal/mol):

| tautomer A | tautomer B | ΔH (A to B) (kcal/mol) | ΔG (A to B) (kcal/mol) | B at equilibrium (%) |
| --- | --- | --- | --- | --- |
| C=COC(=O)CSC | C=COC(O)=CSC | 20.3 | 20.2 | <1 |
| C=COC(=O)C[N+](=O)[O-] | C=COC(=O)C=[N+]([O-])O | 4.9 | 6.2 | <1 |
| C=COC(=O)C[N+](=O)[O-] | C=COC(O)=C[N+](=O)[O-] | 9.7 | 10.9 | <1 |
| C=COC(=O)C[N+](=O)[O-] | C=COC(O)=C=[N+]([O-])O | 58.9 | 58.4 | <1 |
| C#CCC(=O)OCC | C#CC=C(O)OCC | 16.5 | 17.1 | <1 |
| C#CCC(=O)OCC#N | C#CC=C(O)OCC#N | 17.5 | 18.1 | <1 |
| C#CCC(=O)OCCN | C#CC=C(O)OCCN | 17.1 | 18.1 | <1 |
| C#CCC(=O)OCCO | C#CC=C(O)OCCO | 16.5 | 16.8 | <1 |